Computed reaction enthalpies from bond strengths (isolated molecules, 298.15 K, bond dissociation enthalpies in kJ/mol, from a machine-learned potential, ±2 kJ/mol)

Cc1ccc(N(C)C)o1 + ClCl (chlorine) -> CN(C)c1ccc(Cl)o1 + CCl (chloromethane); broken C-C in Cc1ccc(N(C)C)o1 472.5, Cl-Cl in ClCl (chlorine) 242.0; formed C-Cl in CN(C)c1ccc(Cl)o1 424.6, C-Cl in CCl (chloromethane) 349.7; ΔH 714.5 - 774.3 = -59.8 kJ/mol

Cc1ccc(P(C)C)o1 + Cl (hydrogen chloride) -> CCl (chloromethane) + CP(C)c1ccco1 (2-dimethylphosphinofuran); broken C-C in Cc1ccc(P(C)C)o1 468.9, Cl-H in Cl (hydrogen chloride) 431.1; formed C-Cl in CCl (chloromethane) 349.7, C-H in CP(C)c1ccco1 (2-dimethylphosphinofuran) 496.8; ΔH 900.0 - 846.5 = 53.5 kJ/mol